Conformers, computed (isolated molecules, atoms numbered as in the SMILES, hydrogens last, ±0.4 kJ/mol):

**O=C(N[C@H]1CNC[C@H]2CCCC[C@@H]21)[C@@H]1OCCc2ccccc21**

| conformer | shape | energy above the lowest (kJ/mol) |
| --- | --- | --- |
| 1 | O1-C2-N3-C4 2°; C2-N3-C4-C5 -67°; O1-C2-C14-O15 -158°; N3 on C4 equatorial; C9 on C8 equatorial; C12 on C13 equatorial; C7 on C8 equatorial; C4 on C13 equatorial | 0.00 |
| 2 | O1-C2-N3-C4 1°; C2-N3-C4-C5 89°; O1-C2-C14-O15 -158° | 17.47 |
| 3 | O1-C2-N3-C4 4°; C2-N3-C4-C5 -67°; O1-C2-C14-O15 -159° | 22.28 |

**O=C(N[C@H]1CNC[C@H]2CCCC[C@@H]21)N[C@H]1CS[C@H]2CN[C@@H]12**

| conformer | shape | energy above the lowest (kJ/mol) |
| --- | --- | --- |
| 1 | O1-C2-N3-C4 -163°; C2-N3-C4-C5 -70°; O1-C2-N14-C15 -4°; C2-N14-C15-C16 -50°; hydrogen bond N14-H···N6 1.92 Å; hydrogen bond N20-H···O1 2.01 Å | 0.00 |
| 2 | O1-C2-N3-C4 15°; C2-N3-C4-C5 78°; O1-C2-N14-C15 8°; C2-N14-C15-C16 67° | 3.36 |
| 3 | O1-C2-N3-C4 -12°; C2-N3-C4-C5 167°; O1-C2-N14-C15 -14°; C2-N14-C15-C16 74° | 6.83 |
| 4 | O1-C2-N3-C4 -11°; C2-N3-C4-C5 144°; O1-C2-N14-C15 -11°; C2-N14-C15-C16 168° | 7.17 |
| 5 | O1-C2-N3-C4 -177°; C2-N3-C4-C5 83°; O1-C2-N14-C15 8°; C2-N14-C15-C16 161° | 17.88 |

**O=C(N[C@H]1CNC[C@@H]2CCCC[C@@H]21)N[C@H]1CS[C@@H]2CN[C@@H]21**

| conformer | shape | energy above the lowest (kJ/mol) |
| --- | --- | --- |
| 1 | O1-C2-N3-C4 -11°; C2-N3-C4-C5 83°; O1-C2-N14-C15 -11°; C2-N14-C15-C16 173° | 0.00 |
| 2 | O1-C2-N3-C4 -13°; C2-N3-C4-C5 164°; O1-C2-N14-C15 -10°; C2-N14-C15-C16 172° | 2.07 |
| 3 | O1-C2-N3-C4 155°; C2-N3-C4-C5 176°; O1-C2-N14-C15 -16°; C2-N14-C15-C16 158° | 6.02 |
| 4 | O1-C2-N3-C4 -12°; C2-N3-C4-C5 167°; O1-C2-N14-C15 155°; C2-N14-C15-C16 179° | 9.20 |
| 5 | O1-C2-N3-C4 -10°; C2-N3-C4-C5 81°; O1-C2-N14-C15 -14°; C2-N14-C15-C16 169° | 10.13 |

**O=C(N[C@H]1CNCC[C@H]2CCCC[C@H]21)c1ccccc1**

| conformer | shape | energy above the lowest (kJ/mol) |
| --- | --- | --- |
| 1 | O1-C2-N3-C4 8°; C2-N3-C4-C5 127°; O1-C2-C15-C16 -22°; C8 on C9 equatorial; C4 on C14 axial | 0.00 |
| 2 | O1-C2-N3-C4 9°; C2-N3-C4-C5 128°; O1-C2-C15-C16 19°; C8 on C9 equatorial; C4 on C14 axial | 1.30 |
| 3 | O1-C2-N3-C4 -5°; C2-N3-C4-C5 154°; O1-C2-C15-C16 -24°; C8 on C9 axial; C4 on C14 equatorial | 13.16 |
| 4 | O1-C2-N3-C4 -1°; C2-N3-C4-C5 86°; O1-C2-C15-C16 23°; C8 on C9 axial; C4 on C14 equatorial | 17.25 |
| 5 | O1-C2-N3-C4 1°; C2-N3-C4-C5 -44°; O1-C2-C15-C16 -26°; C8 on C9 axial; C4 on C14 equatorial | 18.41 |

**O=C(N[C@H]1CNCN1)c1nnsc1[C@@H](O)c1cncs1**

| conformer | shape | energy above the lowest (kJ/mol) |
| --- | --- | --- |
| 1 | O1-C2-N3-C4 -3°; C2-N3-C4-C5 75°; O1-C2-C9-N10 -167°; S12-C13-C14-O15 126°; C13-C14-O15-H30 61°; hydrogen bond O15-H···O1 1.79 Å | 0.00 |
| 2 | O1-C2-N3-C4 -3°; C2-N3-C4-C5 65°; O1-C2-C9-N10 -173°; S12-C13-C14-O15 130°; C13-C14-O15-H30 60°; hydrogen bond O15-H···O1 1.77 Å | 8.07 |
| 3 | O1-C2-N3-C4 1°; C2-N3-C4-C5 -172°; O1-C2-C9-N10 -171°; S12-C13-C14-O15 126°; C13-C14-O15-H30 61°; hydrogen bond O15-H···O1 1.80 Å | 10.98 |
| 4 | O1-C2-N3-C4 -2°; C2-N3-C4-C5 64°; O1-C2-C9-N10 178°; S12-C13-C14-O15 -25°; C13-C14-O15-H30 177° | 12.82 |
| 5 | O1-C2-N3-C4 -1°; C2-N3-C4-C5 -173°; O1-C2-C9-N10 171°; S12-C13-C14-O15 -119°; C13-C14-O15-H30 -66°; hydrogen bond O15-H···O1 1.84 Å | 13.31 |

**O=C(N[C@H]1CNc2[nH]cnc2C1)c1ccnnn1**

| conformer | shape | energy above the lowest (kJ/mol) |
| --- | --- | --- |
| 1 | O1-C2-N3-C4 -1°; C2-N3-C4-C5 78°; O1-C2-C13-C14 1° | 0.00 |
| 2 | O1-C2-N3-C4 -4°; C2-N3-C4-C5 147°; O1-C2-C13-C14 0° | 5.13 |
| 3 | O1-C2-N3-C4 3°; C2-N3-C4-C5 -62°; O1-C2-C13-C14 -1° | 6.70 |
| 4 | O1-C2-N3-C4 166°; C2-N3-C4-C5 104°; O1-C2-C13-C14 -30° | 29.59 |